**Bond dissociation enthalpy by substituent (computed, isolated molecules, 298.15 K, ±0.6 kcal/mol)**

substituent: molecule, product, bond dissociation enthalpy (kcal/mol)
- amino: C=C(C)c1ccc(N)[nH]1, C=C(C)C1=CC=C(N)[N]1 + [H], 75.1
- phenoxy: C=C(C)c1ccc(Oc2ccccc2)[nH]1, C=C(C)C1=CC=C(Oc2ccccc2)[N]1 + [H], 79.1
- bromo: C=C(C)c1ccc(Br)[nH]1, C=C(C)C1=CC=C(Br)[N]1 + [H], 84.6
- benzyl: C=C(C)c1ccc(Cc2ccccc2)[nH]1, C=C(C)C1=CC=C(Cc2ccccc2)[N]1 + [H], 86.6
- H: C=C(C)c1ccc[nH]1, C=C(C)C1=CC=C[N]1 + [H], 88.9
- silyl: C=C(C)c1ccc([SiH3])[nH]1, C=C(C)C1=CC=C([SiH3])[N]1 + [H], 91.0

- hydroxymethyl: CSc1cccc(S(=O)(=O)NCCO)c1, CSc1[c]ccc(S(=O)(=O)NCCO)c1 + [H], 113.0
- methoxy: COCNS(=O)(=O)c1cccc(SC)c1, COCNS(=O)(=O)c1cc[c]c(SC)c1 + [H], 113.2
- chloro: CSc1cccc(S(=O)(=O)NCCl)c1, CSc1[c]ccc(S(=O)(=O)NCCl)c1 + [H], 113.3
- ethynyl: C#CCNS(=O)(=O)c1cccc(SC)c1, C#CCNS(=O)(=O)c1cc[c]c(SC)c1 + [H], 113.5
- acetamido: CSc1cccc(S(=O)(=O)NCNC(C)=O)c1, CSc1[c]ccc(S(=O)(=O)NCNC(C)=O)c1 + [H], 113.6
- ethyl: CCCNS(=O)(=O)c1cccc(SC)c1, CCCNS(=O)(=O)c1cc[c]c(SC)c1 + [H], 113.6
- H: CNS(=O)(=O)c1cccc(SC)c1, CNS(=O)(=O)c1cc[c]c(SC)c1 + [H], 113.6
- acetyl: CSc1cccc(S(=O)(=O)NCC(C)=O)c1, CSc1[c]ccc(S(=O)(=O)NCC(C)=O)c1 + [H], 113.6
- dimethylamino: CSc1cccc(S(=O)(=O)NCN(C)C)c1, CSc1[c]ccc(S(=O)(=O)NCN(C)C)c1 + [H], 113.6
- carbamoyl: CSc1cccc(S(=O)(=O)NCC(N)=O)c1, CSc1[c]ccc(S(=O)(=O)NCC(N)=O)c1 + [H], 113.7
- trifluoromethyl: CSc1cccc(S(=O)(=O)NCC(F)(F)F)c1, CSc1[c]ccc(S(=O)(=O)NCC(F)(F)F)c1 + [H], 113.8
- nitro: CSc1cccc(S(=O)(=O)NC[N+](=O)[O-])c1, CSc1[c]ccc(S(=O)(=O)NC[N+](=O)[O-])c1 + [H], 113.8

- vinyl: C=CC(NC(=O)c1ccccc1)S(C)(=O)=O, C=C[C](NC(=O)c1ccccc1)S(C)(=O)=O + [H], 85.9
- amino: CS(=O)(=O)C(N)NC(=O)c1ccccc1, CS(=O)(=O)[C](N)NC(=O)c1ccccc1 + [H], 86.5
- formyl: CS(=O)(=O)C(C=O)NC(=O)c1ccccc1, CS(=O)(=O)[C](C=O)NC(=O)c1ccccc1 + [H], 87.2
- dimethylamino: CN(C)C(NC(=O)c1ccccc1)S(C)(=O)=O, CN(C)[C](NC(=O)c1ccccc1)S(C)(=O)=O + [H], 89.4
- carboxy: CS(=O)(=O)C(NC(=O)c1ccccc1)C(=O)O, CS(=O)(=O)[C](NC(=O)c1ccccc1)C(=O)O + [H], 89.6
- methoxycarbonyl: COC(=O)C(NC(=O)c1ccccc1)S(C)(=O)=O, COC(=O)[C](NC(=O)c1ccccc1)S(C)(=O)=O + [H], 91.2
- cyclopropyl: CS(=O)(=O)C(NC(=O)c1ccccc1)C1CC1, CS(=O)(=O)[C](NC(=O)c1ccccc1)C1CC1 + [H], 92.5
- methyl: CC(NC(=O)c1ccccc1)S(C)(=O)=O, C[C](NC(=O)c1ccccc1)S(C)(=O)=O + [H], 92.9
- nitro: CS(=O)(=O)C(NC(=O)c1ccccc1)[N+](=O)[O-], CS(=O)(=O)[C](NC(=O)c1ccccc1)[N+](=O)[O-] + [H], 94.9
- chloro: CS(=O)(=O)C(Cl)NC(=O)c1ccccc1, CS(=O)(=O)[C](Cl)NC(=O)c1ccccc1 + [H], 95.4
- trifluoromethyl: CS(=O)(=O)C(NC(=O)c1ccccc1)C(F)(F)F, CS(=O)(=O)[C](NC(=O)c1ccccc1)C(F)(F)F + [H], 96.0
- acetoxy: CC(=O)OC(NC(=O)c1ccccc1)S(C)(=O)=O, CC(=O)O[C](NC(=O)c1ccccc1)S(C)(=O)=O + [H], 97.2